Reaction thermochemistry (calculated, isolated molecules, 298.15 K, ±3 kJ/mol)

| reaction | reaction enthalpy (kJ/mol) | ΔG (kJ/mol) |
| --- | --- | --- |
| CP(C)CC(=O)NCCCO + ClCl → CP(C)CC(=O)NCCC(O)Cl + Cl | -137 | -135 |